Conformers, computed (isolated molecules, atoms numbered as in the SMILES, hydrogens last, from a machine-learned potential, ±0.4 kJ/mol)

C[S@@](=O)[C@H]1N[C@H]1CCO

conformer: shape | energy above the lowest (kJ/mol)
1: C1-S2-C4-N5 102°; N5-C6-C7-C8 167°; C6-C7-C8-O9 -44°; C7-C8-O9-H20 -47°; hydrogen bond O9-H···O3 1.93 Å | 0.00
2: C1-S2-C4-N5 92°; N5-C6-C7-C8 158°; C6-C7-C8-O9 -91°; C7-C8-O9-H20 64°; hydrogen bond O9-H···O3 1.92 Å | 6.10
3: C1-S2-C4-N5 81°; N5-C6-C7-C8 152°; C6-C7-C8-O9 62°; C7-C8-O9-H20 -172° | 6.11
4: C1-S2-C4-N5 78°; N5-C6-C7-C8 -79°; C6-C7-C8-O9 -61°; C7-C8-O9-H20 179° | 8.20
5: C1-S2-C4-N5 82°; N5-C6-C7-C8 158°; C6-C7-C8-O9 62°; C7-C8-O9-H20 73° | 10.46

C=Cc1cccc(C(=O)Nc2cnns2)c1C(N)=O

1: C1-C2-C3-C4 31°; C6-C7-C8-O9 -31°; C7-C8-N10-C11 180°; C8-N10-C11-C12 -178°; C7-C16-C17-N18 -108°; hydrogen bond N10-H···O19 1.86 Å | 0.00
2: C1-C2-C3-C4 -141°; C6-C7-C8-O9 -30°; C7-C8-N10-C11 179°; C8-N10-C11-C12 -178°; C7-C16-C17-N18 -101°; hydrogen bond N10-H···O19 1.88 Å | 3.97
3: C1-C2-C3-C4 -32°; C6-C7-C8-O9 32°; C7-C8-N10-C11 -179°; C8-N10-C11-C12 -3°; C7-C16-C17-N18 109°; hydrogen bond N10-H···O19 1.86 Å | 11.55

O=C(O)CNC(=S)NBr

1: O1-C2-O3-H10 0°; O1-C2-C4-N5 -1°; C2-C4-N5-C6 176°; C4-N5-C6-S7 0°; N5-C6-N8-Br9 29° | 0.00
2: O1-C2-O3-H10 -1°; O1-C2-C4-N5 11°; C2-C4-N5-C6 81°; C4-N5-C6-S7 10°; N5-C6-N8-Br9 30° | 7.29
3: O1-C2-O3-H10 -3°; O1-C2-C4-N5 164°; C2-C4-N5-C6 -73°; C4-N5-C6-S7 -5°; N5-C6-N8-Br9 -30° | 11.53
4: O1-C2-O3-H10 0°; O1-C2-C4-N5 -177°; C2-C4-N5-C6 -176°; C4-N5-C6-S7 0°; N5-C6-N8-Br9 -29° | 11.62
5: O1-C2-O3-H10 -180°; O1-C2-C4-N5 0°; C2-C4-N5-C6 176°; C4-N5-C6-S7 0°; N5-C6-N8-Br9 28° | 19.34

CS[C@@H]1C=CC=CC1=O

1: C1-S2-C3-C4 -170° | 0.00
2: C1-S2-C3-C4 67° | 4.23
3: C1-S2-C3-C4 -62° | 14.87

CC#CCC(=O)SCS

1: C3-C4-C5-O6 89°; C4-C5-S7-C8 176°; C5-S7-C8-S9 -76°; S7-C8-S9-H17 73° | 0.00
2: C3-C4-C5-O6 97°; C4-C5-S7-C8 178°; C5-S7-C8-S9 77°; S7-C8-S9-H17 -73° | 0.33
3: C3-C4-C5-O6 -3°; C4-C5-S7-C8 178°; C5-S7-C8-S9 -75°; S7-C8-S9-H17 74° | 0.69
4: C3-C4-C5-O6 94°; C4-C5-S7-C8 176°; C5-S7-C8-S9 -180°; S7-C8-S9-H17 67° | 7.19
5: C3-C4-C5-O6 -1°; C4-C5-S7-C8 179°; C5-S7-C8-S9 -180°; S7-C8-S9-H17 68° | 7.92

C[C@@H](O[C@@]12CCC[C@]1(/N=N/c1ccc(F)[nH]1)C2)C(N)=O

1: C1-C2-O3-C4 -137°; C2-O3-C4-C5 98°; C7-C8-N9-N10 -10°; N9-N10-C11-C12 176°; C1-C2-C18-N19 -116°; hydrogen bond N19-H···N9 2.22 Å | 0.00
2: C1-C2-O3-C4 -115°; C2-O3-C4-C5 92°; C7-C8-N9-N10 -4°; N9-N10-C11-C12 -176°; C1-C2-C18-N19 -130° | 1.26
3: C1-C2-O3-C4 -96°; C2-O3-C4-C5 98°; C7-C8-N9-N10 -5°; N9-N10-C11-C12 -178°; C1-C2-C18-N19 -135° | 1.36
4: C1-C2-O3-C4 -60°; C2-O3-C4-C5 -50°; C7-C8-N9-N10 -3°; N9-N10-C11-C12 180°; C1-C2-C18-N19 -116° | 1.69
5: C1-C2-O3-C4 -89°; C2-O3-C4-C5 86°; C7-C8-N9-N10 -168°; N9-N10-C11-C12 -177°; C1-C2-C18-N19 -148°; hydrogen bond N19-H···N10 2.25 Å | 15.35